# Binding of pairs of molecules (computed, gas phase, best geometry found, against the relaxed molecules far apart, from a machine-learned potential, ±0.4 kJ/mol)

pair,energy gained on contact (kJ/mol),closest contact
c1ccc2ccccc2c1 with N#N,7,C···N 3.40 Å